**Computed electron affinities of radicals (gas phase, 298.15 K, ±0.02 eV)**

radical         anion            electron affinity (eV)
CSC(C)C[CH]C=O  CSC(C)C[CH-]C=O  1.960